Conformers (computed, gas phase, atoms numbered as in the SMILES, hydrogens last, machine-learned potential, ±0.1 kcal/mol)

CC(C)[C@H](O)Nc1nc(/C=C/[C@@H]2C[C@@H]3C[C@H](NO)[C@@]3(C)CO2)n[nH]1:

{"conformer": "1", "shape": "C1-C2-C4-O5 -176°; C2-C4-O5-H33 -69°; C2-C4-N6-C7 -165°; C4-N6-C7-N8 150°; N8-C9-C10-C11 3°; C11 on C12 equatorial; C15 on C14 equatorial; C16 on C19 equatorial; C20 on C19 axial; hydrogen bond N24-H···O5 2.30 Å", "energy_above_the_lowest_kcal_per_mol": 0.00}
{"conformer": "2", "shape": "C1-C2-C4-O5 59°; C2-C4-O5-H33 -67°; C2-C4-N6-C7 -166°; C4-N6-C7-N8 151°; N8-C9-C10-C11 -1°; C11 on C12 equatorial; C15 on C14 equatorial; C16 on C19 equatorial; C20 on C19 axial; hydrogen bond N24-H···O5 2.28 Å", "energy_above_the_lowest_kcal_per_mol": 0.22}
{"conformer": "3", "shape": "C1-C2-C4-O5 59°; C2-C4-O5-H33 -68°; C2-C4-N6-C7 -166°; C4-N6-C7-N8 151°; N8-C9-C10-C11 1°; C11 on C12 equatorial; C15 on C14 equatorial; C16 on C19 equatorial; C20 on C19 axial; hydrogen bond N24-H···O5 2.28 Å", "energy_above_the_lowest_kcal_per_mol": 0.25}
{"conformer": "4", "shape": "C1-C2-C4-O5 175°; C2-C4-O5-H33 177°; C2-C4-N6-C7 52°; C4-N6-C7-N8 -142°; N8-C9-C10-C11 -178°; C11 on C12 equatorial; C15 on C14 equatorial; C16 on C19 equatorial; C20 on C19 axial", "energy_above_the_lowest_kcal_per_mol": 2.03}
{"conformer": "5", "shape": "C1-C2-C4-O5 -168°; C2-C4-O5-H33 180°; C2-C4-N6-C7 -168°; C4-N6-C7-N8 -138°; N8-C9-C10-C11 -2°; C11 on C12 equatorial; C15 on C14 equatorial; C16 on C19 equatorial; C20 on C19 axial", "energy_above_the_lowest_kcal_per_mol": 2.73}

COCCNC(=O)CC(N)=O:

{"conformer": "1", "shape": "C1-O2-C3-C4 -177°; O2-C3-C4-N5 58°; C3-C4-N5-C6 126°; C4-N5-C6-O7 2°; N5-C6-C8-C9 127°; hydrogen bond N10-H···O7 2.01 Å", "energy_above_the_lowest_kcal_per_mol": 0.00}
{"conformer": "2", "shape": "C1-O2-C3-C4 176°; O2-C3-C4-N5 -61°; C3-C4-N5-C6 -98°; C4-N5-C6-O7 -6°; N5-C6-C8-C9 -128°; hydrogen bond N10-H···O7 2.01 Å", "energy_above_the_lowest_kcal_per_mol": 0.10}
{"conformer": "3", "shape": "C1-O2-C3-C4 178°; O2-C3-C4-N5 -58°; C3-C4-N5-C6 -135°; C4-N5-C6-O7 0°; N5-C6-C8-C9 126°; hydrogen bond N10-H···O7 2.01 Å", "energy_above_the_lowest_kcal_per_mol": 0.12}
{"conformer": "4", "shape": "C1-O2-C3-C4 -176°; O2-C3-C4-N5 61°; C3-C4-N5-C6 143°; C4-N5-C6-O7 -2°; N5-C6-C8-C9 -36°; hydrogen bond N5-H···O11 2.00 Å", "energy_above_the_lowest_kcal_per_mol": 1.67}

NC(=O)CC(=O)OC(=O)Cc1ccc(F)cc1:

{"conformer": "1", "shape": "H18-N1-C2-O3 173°; N1-C2-C4-C5 17°; C2-C4-C5-O6 -9°; C4-C5-O7-C8 -160°; C5-O7-C8-O9 -138°; hydrogen bond N1-H···O6 1.99 Å", "energy_above_the_lowest_kcal_per_mol": 0.00}
{"conformer": "2", "shape": "H18-N1-C2-O3 -7°; N1-C2-C4-C5 -34°; C2-C4-C5-O6 32°; C4-C5-O7-C8 -44°; C5-O7-C8-O9 -19°; hydrogen bond N1-H···O6 2.03 Å", "energy_above_the_lowest_kcal_per_mol": 0.61}
{"conformer": "3", "shape": "H18-N1-C2-O3 -5°; N1-C2-C4-C5 -15°; C2-C4-C5-O6 11°; C4-C5-O7-C8 166°; C5-O7-C8-O9 -46°; hydrogen bond N1-H···O6 1.98 Å", "energy_above_the_lowest_kcal_per_mol": 0.63}
{"conformer": "4", "shape": "H18-N1-C2-O3 -8°; N1-C2-C4-C5 -166°; C2-C4-C5-O6 -134°; C4-C5-O7-C8 20°; C5-O7-C8-O9 22°", "energy_above_the_lowest_kcal_per_mol": 1.44}
{"conformer": "5", "shape": "H18-N1-C2-O3 -174°; N1-C2-C4-C5 -107°; C2-C4-C5-O6 123°; C4-C5-O7-C8 -42°; C5-O7-C8-O9 -21°", "energy_above_the_lowest_kcal_per_mol": 1.70}

CCCNc1cccc(C(C)=O)c1:

{"conformer": "1", "shape": "C1-C2-C3-N4 177°; C2-C3-N4-C5 -66°; C3-N4-C5-C6 162°; C8-C9-C10-C11 3°", "energy_above_the_lowest_kcal_per_mol": 0.00}
{"conformer": "2", "shape": "C1-C2-C3-N4 -179°; C2-C3-N4-C5 -173°; C3-N4-C5-C6 -19°; C8-C9-C10-C11 -2°", "energy_above_the_lowest_kcal_per_mol": 0.03}
{"conformer": "3", "shape": "C1-C2-C3-N4 66°; C2-C3-N4-C5 176°; C3-N4-C5-C6 -163°; C8-C9-C10-C11 0°", "energy_above_the_lowest_kcal_per_mol": 0.12}
{"conformer": "4", "shape": "C1-C2-C3-N4 -60°; C2-C3-N4-C5 -63°; C3-N4-C5-C6 -25°; C8-C9-C10-C11 -1°", "energy_above_the_lowest_kcal_per_mol": 0.17}
{"conformer": "5", "shape": "C1-C2-C3-N4 65°; C2-C3-N4-C5 176°; C3-N4-C5-C6 18°; C8-C9-C10-C11 2°", "energy_above_the_lowest_kcal_per_mol": 0.30}

O=C(NC1NCCCN1)c1c(CO)ccc(C(F)F)c1[N+](=O)[O-]:

{"conformer": "1", "shape": "O1-C2-N3-C4 -178°; C2-N3-C4-N5 -142°; O1-C2-C10-C11 77°; C10-C11-C12-O13 -80°; C11-C12-O13-H36 63°; N3 on C4 equatorial; hydrogen bond O13-H···O1 2.10 Å", "energy_above_the_lowest_kcal_per_mol": 0.00}
{"conformer": "2", "shape": "O1-C2-N3-C4 -17°; C2-N3-C4-N5 -50°; O1-C2-C10-C11 77°; C10-C11-C12-O13 68°; C11-C12-O13-H36 -105°; N3 on C4 equatorial; hydrogen bond N5-H···O1 2.17 Å; hydrogen bond O13-H···N5 1.98 Å", "energy_above_the_lowest_kcal_per_mol": 1.17}
{"conformer": "3", "shape": "O1-C2-N3-C4 -162°; C2-N3-C4-N5 -99°; O1-C2-C10-C11 -96°; C10-C11-C12-O13 -108°; C11-C12-O13-H36 61°; N3 on C4 equatorial; hydrogen bond O13-H···N5 1.90 Å", "energy_above_the_lowest_kcal_per_mol": 1.42}
{"conformer": "4", "shape": "O1-C2-N3-C4 -5°; C2-N3-C4-N5 -84°; O1-C2-C10-C11 -49°; C10-C11-C12-O13 78°; C11-C12-O13-H36 -68°; N3 on C4 axial; hydrogen bond O13-H···O1 1.94 Å", "energy_above_the_lowest_kcal_per_mol": 1.93}
{"conformer": "5", "shape": "O1-C2-N3-C4 -14°; C2-N3-C4-N5 -105°; O1-C2-C10-C11 -100°; C10-C11-C12-O13 160°; C11-C12-O13-H36 -75°; N3 on C4 equatorial", "energy_above_the_lowest_kcal_per_mol": 2.67}

CS(=O)(=O)CO/C=C\c1cccs1:

{"conformer": "1", "shape": "C1-S2-C5-O6 -53°; S2-C5-O6-C7 -77°; C5-O6-C7-C8 166°; C7-C8-C9-C10 -179°", "energy_above_the_lowest_kcal_per_mol": 0.00}
{"conformer": "2", "shape": "C1-S2-C5-O6 -50°; S2-C5-O6-C7 -76°; C5-O6-C7-C8 167°; C7-C8-C9-C10 6°", "energy_above_the_lowest_kcal_per_mol": 1.26}
{"conformer": "3", "shape": "C1-S2-C5-O6 51°; S2-C5-O6-C7 77°; C5-O6-C7-C8 -163°; C7-C8-C9-C10 -8°", "energy_above_the_lowest_kcal_per_mol": 1.26}
{"conformer": "4", "shape": "C1-S2-C5-O6 -52°; S2-C5-O6-C7 -79°; C5-O6-C7-C8 171°; C7-C8-C9-C10 3°", "energy_above_the_lowest_kcal_per_mol": 1.27}